# Computed bond dissociation enthalpy by substituent (isolated molecules, 298.15 K, from a machine-learned potential, ±0.02 eV)

{"substituent": "cyano", "molecule": "CN(C)CSCC#N", "product": "[CH2]N(C)C + N#CC[S]", "bond_dissociation_enthalpy_ev": 3.047}
{"substituent": "methoxycarbonyl", "molecule": "COC(=O)CSCN(C)C", "product": "COC(=O)C[S] + [CH2]N(C)C", "bond_dissociation_enthalpy_ev": 2.991}
{"substituent": "fluoro", "molecule": "CN(C)CSCF", "product": "[CH2]N(C)C + FC[S]", "bond_dissociation_enthalpy_ev": 2.917}
{"substituent": "tert-butyl", "molecule": "CN(C)CSCC(C)(C)C", "product": "[CH2]N(C)C + CC(C)(C)C[S]", "bond_dissociation_enthalpy_ev": 2.858}
{"substituent": "phenyl", "molecule": "CN(C)CSCc1ccccc1", "product": "[CH2]N(C)C + [S]Cc1ccccc1", "bond_dissociation_enthalpy_ev": 3.001}
{"substituent": "acetamido", "molecule": "CC(=O)NCSCN(C)C", "product": "CC(=O)NC[S] + [CH2]N(C)C", "bond_dissociation_enthalpy_ev": 3.010}
{"substituent": "bromo", "molecule": "CN(C)CSCBr", "product": "[CH2]N(C)C + [S]CBr", "bond_dissociation_enthalpy_ev": 3.009}
{"substituent": "dimethylamino", "molecule": "CN(C)CSCN(C)C", "product": "[CH2]N(C)C + CN(C)C[S]", "bond_dissociation_enthalpy_ev": 2.855}
{"substituent": "fluoromethyl", "molecule": "CN(C)CSCCF", "product": "[CH2]N(C)C + FCC[S]", "bond_dissociation_enthalpy_ev": 2.897}
{"substituent": "hydroxymethyl", "molecule": "CN(C)CSCCO", "product": "[CH2]N(C)C + OCC[S]", "bond_dissociation_enthalpy_ev": 2.903}
{"substituent": "formyl", "molecule": "CN(C)CSCC=O", "product": "[CH2]N(C)C + O=CC[S]", "bond_dissociation_enthalpy_ev": 2.967}
{"substituent": "mercapto", "molecule": "CN(C)CSCS", "product": "[CH2]N(C)C + [S]CS", "bond_dissociation_enthalpy_ev": 2.924}
{"substituent": "isopropyl", "molecule": "CC(C)CSCN(C)C", "product": "CC(C)C[S] + [CH2]N(C)C", "bond_dissociation_enthalpy_ev": 2.869}
{"substituent": "cyclopropyl", "molecule": "CN(C)CSCC1CC1", "product": "[CH2]N(C)C + [S]CC1CC1", "bond_dissociation_enthalpy_ev": 2.922}
{"substituent": "H", "molecule": "CSCN(C)C", "product": "C[S] + [CH2]N(C)C", "bond_dissociation_enthalpy_ev": 2.847}
{"substituent": "methylsulfonyl", "molecule": "CN(C)CSCS(C)(=O)=O", "product": "[CH2]N(C)C + CS(=O)(=O)C[S]", "bond_dissociation_enthalpy_ev": 3.075}
{"substituent": "methylthio", "molecule": "CSCSCN(C)C", "product": "CSC[S] + [CH2]N(C)C", "bond_dissociation_enthalpy_ev": 2.942}
{"substituent": "methoxy", "molecule": "COCSCN(C)C", "product": "COC[S] + [CH2]N(C)C", "bond_dissociation_enthalpy_ev": 2.922}
{"substituent": "benzyl", "molecule": "CN(C)CSCCc1ccccc1", "product": "[CH2]N(C)C + [S]CCc1ccccc1", "bond_dissociation_enthalpy_ev": 2.947}
{"substituent": "trifluoromethyl", "molecule": "CN(C)CSCC(F)(F)F", "product": "[CH2]N(C)C + FC(F)(F)C[S]", "bond_dissociation_enthalpy_ev": 2.972}

{"substituent": "aminomethyl", "molecule": "C[Si](C)(C)CC=C=CCN", "product": "[CH2][Si](C)(C)C + [CH]=C=CCN", "bond_dissociation_enthalpy_ev": 3.387}
{"substituent": "4-pyridyl", "molecule": "C[Si](C)(C)CC=C=Cc1ccncc1", "product": "[CH2][Si](C)(C)C + [CH]=C=Cc1ccncc1", "bond_dissociation_enthalpy_ev": 3.187}
{"substituent": "hydroxy", "molecule": "C[Si](C)(C)CC=C=CO", "product": "[CH2][Si](C)(C)C + [CH]=C=CO", "bond_dissociation_enthalpy_ev": 3.276}
{"substituent": "2-thienyl", "molecule": "C[Si](C)(C)CC=C=Cc1cccs1", "product": "[CH2][Si](C)(C)C + [CH]=C=Cc1cccs1", "bond_dissociation_enthalpy_ev": 3.063}
{"substituent": "H", "molecule": "C=C=CC[Si](C)(C)C", "product": "[CH]=C=C + [CH2][Si](C)(C)C", "bond_dissociation_enthalpy_ev": 3.384}
{"substituent": "methoxymethyl", "molecule": "COCC=C=CC[Si](C)(C)C", "product": "[CH]=C=CCOC + [CH2][Si](C)(C)C", "bond_dissociation_enthalpy_ev": 3.420}

{"substituent": "H", "molecule": "CC(=O)C(=O)CS(C)(=O)=O", "product": "CC(=O)[C]=O + [CH2]S(C)(=O)=O", "bond_dissociation_enthalpy_ev": 3.675}
{"substituent": "allyl", "molecule": "C=CCCC(=O)C(=O)CS(C)(=O)=O", "product": "C=CCCC(=O)[C]=O + [CH2]S(C)(=O)=O", "bond_dissociation_enthalpy_ev": 3.679}
{"substituent": "trifluoromethoxy", "molecule": "CS(=O)(=O)CC(=O)C(=O)COC(F)(F)F", "product": "[CH2]S(C)(=O)=O + O=[C]C(=O)COC(F)(F)F", "bond_dissociation_enthalpy_ev": 3.627}
{"substituent": "cyclobutyl", "molecule": "CS(=O)(=O)CC(=O)C(=O)CC1CCC1", "product": "[CH2]S(C)(=O)=O + O=[C]C(=O)CC1CCC1", "bond_dissociation_enthalpy_ev": 3.688}
{"substituent": "tert-butyl", "molecule": "CC(C)(C)CC(=O)C(=O)CS(C)(=O)=O", "product": "CC(C)(C)CC(=O)[C]=O + [CH2]S(C)(=O)=O", "bond_dissociation_enthalpy_ev": 3.670}
{"substituent": "isopropenyl", "molecule": "C=C(C)CC(=O)C(=O)CS(C)(=O)=O", "product": "C=C(C)CC(=O)[C]=O + [CH2]S(C)(=O)=O", "bond_dissociation_enthalpy_ev": 3.647}
{"substituent": "carboxymethyl", "molecule": "CS(=O)(=O)CC(=O)C(=O)CCC(=O)O", "product": "[CH2]S(C)(=O)=O + O=[C]C(=O)CCC(=O)O", "bond_dissociation_enthalpy_ev": 3.757}
{"substituent": "methylsulfonyl", "molecule": "CS(=O)(=O)CC(=O)C(=O)CS(C)(=O)=O", "product": "[CH2]S(C)(=O)=O + CS(=O)(=O)CC(=O)[C]=O", "bond_dissociation_enthalpy_ev": 3.774}
{"substituent": "acetamido", "molecule": "CC(=O)NCC(=O)C(=O)CS(C)(=O)=O", "product": "CC(=O)NCC(=O)[C]=O + [CH2]S(C)(=O)=O", "bond_dissociation_enthalpy_ev": 3.737}